Bonds broken and formed (computed, gas phase, 298.15 K, bond dissociation enthalpies in kJ/mol, ±2 kJ/mol):

O=C1CCC(O)CC1O + hydrogen fluoride (F) -> O=C1CCC(F)CC1O + water (O); broken C-O in O=C1CCC(O)CC1O 400.4, F-H in hydrogen fluoride (F) 570.3; formed C-F in O=C1CCC(F)CC1O 479.4, O-H in water (O) 496.4; ΔH 970.7 - 975.8 = -5.1 kJ/mol

O=[N+]([O-])C1CSCS1 + hydrogen bromide (Br) -> BrC1CSCS1 + O=[NH+][O-]; broken C-N in O=[N+]([O-])C1CSCS1 209.8, Br-H in hydrogen bromide (Br) 364.7; formed C-Br in BrC1CSCS1 255.5, N-H in O=[NH+][O-] 294.5; ΔH 574.5 - 550.0 = 24.5 kJ/mol